Geometry of C=C(CC)CO/C=C/S, C7H12OS (calculated, isolated molecules, Å, at the energy minimum)

21
C=C(CC)CO/C=C/S
C -2.525 -0.601 -0.852
C -1.211 -0.375 -0.827
C -0.321 -0.595 -2.017
C 0.794 -1.604 -1.752
C -0.553 0.084 0.438
O 0.267 1.209 0.132
C 0.967 1.730 1.157
C 0.963 1.328 2.435
S 1.851 2.273 3.628
H -3.145 -0.418 0.015
H -3.010 -0.975 -1.743
H 0.126 0.360 -2.299
H -0.935 -0.925 -2.855
H 1.469 -1.253 -0.972
H 1.387 -1.763 -2.651
H 0.385 -2.566 -1.442
H 0.079 -0.706 0.857
H -1.299 0.362 1.186
H 1.568 2.570 0.837
H 0.362 0.504 2.787
H 2.780 1.359 3.937

Rotational constants (GHz): 3.187, 0.506, 0.468